Isomers (computed, isolated molecules, 298.15 K, from a machine-learned potential, ±1.2 kJ/mol)

C5H4FNO2S

isomer: relative enthalpy (kJ/mol)
- CC(=O)Oc1csc(F)n1: 0
- CC(=O)Oc1nc(F)cs1: 3
- COC(=O)c1nc(F)cs1: 6
- COC(=O)c1csc(F)n1: 7
- NC(=O)c1cc(S)c(F)o1: 25

C12H12F3NO2

- C=CO[C@@H](/C=C/OC(F)(F)F)c1ccc(N)cc1: 0
- C=CO[C@@H](/C=C\OC(F)(F)F)c1ccc(N)cc1: 2

C12H11ClO4

- COC(=O)[C@@H]1C(=O)OC[C@H]1c1ccc(Cl)cc1: 0
- COC(=O)[C@@H]1C(=O)OC[C@@H]1c1ccc(Cl)cc1: 5